Calculated positions (Å), a relaxed molecule. Atoms in no particular order

Positions:
C1 -0.275 0.787 -0.083
H2 -1.747 1.319 -1.563
H3 -2.011 -0.434 0.236
S4 1.056 -3.291 1.756
H5 1.901 -2.478 2.401
C6 -0.140 2.650 -1.737
H7 -0.490 -2.545 0.188
H8 0.203 -0.514 2.341
H9 -1.747 0.760 1.497
H10 1.280 3.906 -2.981
C11 -1.027 1.829 -0.917
C12 0.470 -0.208 -0.967
H13 -1.602 2.480 -0.255
H14 1.177 0.319 -1.609
H15 -0.254 -0.701 -1.626
H16 0.461 1.315 0.533
C17 0.619 3.315 -2.397
C18 0.234 -1.989 0.793
H19 1.703 -1.981 -0.782
C20 -0.518 -1.004 1.679
H21 -1.221 -1.541 2.315
C22 1.198 -1.262 -0.137
H23 1.969 -0.779 0.470
C24 -1.237 0.050 0.842

Bonds of each atom but hydrogen, with their lengths:
C1: C11 1.532, C12 1.525, H16 1.095, C24 1.525
S4: H5 1.338, C18 1.816
C6: C11 1.461, C17 1.206
C11: C1 1.532, H2 1.094, C6 1.461, H13 1.092
C12: C1 1.525, H14 1.091, H15 1.096, C22 1.526
C17: C6 1.206, H10 1.062
C18: S4 1.816, H7 1.095, C20 1.523, C22 1.524
C20: H8 1.095, C18 1.523, H21 1.090, C24 1.526
C22: C12 1.526, C18 1.524, H19 1.090, H23 1.094
C24: C1 1.525, H3 1.096, H9 1.092, C20 1.526

Triple bond: C6#C17

SMILES: C#CC[C@H]1CC[C@H](S)CC1

Atoms in the order of the SMILES: C17, C6, C11, C1, C24, C20, C18, S4, C22, C12